Bond lengths and angles, calculated (gas phase, atoms numbered as in the SMILES, hydrogens last)

**C[C@H]1CC[C@@H](S(=O)(=O)[C@@H]2CCOc3c[nH]nc32)O1**

{"bond": "C1-C2", "length_angstrom": 1.509}
{"bond": "C2-C3", "length_angstrom": 1.524}
{"bond": "C3-C4", "length_angstrom": 1.527}
{"bond": "C4-C5", "length_angstrom": 1.525}
{"bond": "C5-S6", "length_angstrom": 1.812}
{"bond": "S6=O7", "length_angstrom": 1.441}
{"bond": "S6=O8", "length_angstrom": 1.439}
{"bond": "S6-C9", "length_angstrom": 1.804}
{"bond": "C9-C10", "length_angstrom": 1.536}
{"bond": "C10-C11", "length_angstrom": 1.523}
{"bond": "C11-O12", "length_angstrom": 1.435}
{"bond": "O12-C13", "length_angstrom": 1.353}
{"bond": "C13:C14", "length_angstrom": 1.376}
{"bond": "C14:N15", "length_angstrom": 1.359}
{"bond": "N15:N16", "length_angstrom": 1.338}
{"bond": "N16:C17", "length_angstrom": 1.334}
{"bond": "C5-O18", "length_angstrom": 1.400}
{"bond": "O18-C2", "length_angstrom": 1.448}
{"bond": "C17-C9", "length_angstrom": 1.485}
{"bond": "C17:C13", "length_angstrom": 1.405}

{"angle": "C1-C2-C3", "value_degrees": 114.8}
{"angle": "C1-C2-O18", "value_degrees": 108.8}
{"angle": "C3-C2-O18", "value_degrees": 105.8}
{"angle": "C2-C3-C4", "value_degrees": 103.2}
{"angle": "C3-C4-C5", "value_degrees": 102.0}
{"angle": "C4-C5-S6", "value_degrees": 109.5}
{"angle": "C4-C5-O18", "value_degrees": 107.7}
{"angle": "S6-C5-O18", "value_degrees": 109.0}
{"angle": "C5-S6-O7", "value_degrees": 108.9}
{"angle": "C5-S6-O8", "value_degrees": 107.8}
{"angle": "C5-S6-C9", "value_degrees": 102.7}
{"angle": "O7-S6-O8", "value_degrees": 119.2}
{"angle": "O7-S6-C9", "value_degrees": 107.0}
{"angle": "O8-S6-C9", "value_degrees": 109.9}

**CC(=O)NC/C(O)=C\Cl**

{"bond": "C1-C2", "length_angstrom": 1.503}
{"bond": "C2=O3", "length_angstrom": 1.229}
{"bond": "C2-N4", "length_angstrom": 1.349}
{"bond": "N4-C5", "length_angstrom": 1.457}
{"bond": "C5-C6", "length_angstrom": 1.500}
{"bond": "C6-O7", "length_angstrom": 1.354}
{"bond": "C6=C8", "length_angstrom": 1.336}
{"bond": "C8-Cl9", "length_angstrom": 1.729}

{"angle": "C1-C2-O3", "value_degrees": 121.7}
{"angle": "C1-C2-N4", "value_degrees": 116.7}
{"angle": "O3-C2-N4", "value_degrees": 121.6}
{"angle": "C2-N4-C5", "value_degrees": 121.7}
{"angle": "N4-C5-C6", "value_degrees": 113.1}
{"angle": "C5-C6-O7", "value_degrees": 116.5}
{"angle": "C5-C6-C8", "value_degrees": 124.7}
{"angle": "O7-C6-C8", "value_degrees": 118.8}
{"angle": "C6-C8-Cl9", "value_degrees": 123.0}

**C[Si](C)(C)[C@H](C=O)/C=C\S**

{"bond": "C1-Si2", "length_angstrom": 1.867}
{"bond": "Si2-C3", "length_angstrom": 1.861}
{"bond": "Si2-C4", "length_angstrom": 1.861}
{"bond": "Si2-C5", "length_angstrom": 1.922}
{"bond": "C5-C6", "length_angstrom": 1.493}
{"bond": "C6=O7", "length_angstrom": 1.211}
{"bond": "C5-C8", "length_angstrom": 1.490}
{"bond": "C8=C9", "length_angstrom": 1.337}
{"bond": "C9-S10", "length_angstrom": 1.762}

{"angle": "C1-Si2-C3", "value_degrees": 110.4}
{"angle": "C1-Si2-C4", "value_degrees": 110.5}
{"angle": "C1-Si2-C5", "value_degrees": 108.7}
{"angle": "C3-Si2-C4", "value_degrees": 111.4}
{"angle": "C3-Si2-C5", "value_degrees": 107.6}
{"angle": "C4-Si2-C5", "value_degrees": 108.1}
{"angle": "Si2-C5-C6", "value_degrees": 106.8}
{"angle": "Si2-C5-C8", "value_degrees": 109.7}
{"angle": "C6-C5-C8", "value_degrees": 113.0}
{"angle": "C5-C6-O7", "value_degrees": 124.7}
{"angle": "C5-C8-C9", "value_degrees": 125.7}
{"angle": "C8-C9-S10", "value_degrees": 123.3}